# Tree cut from silver, Ag28, calculated

Root-mean-square spreads of the atoms along three axes (Å): as cut 3.8 × 2.7 × 2.0, relaxed 2.6 × 2.1 × 1.8

Energy released: 13.8 eV, error not measured

As cut (Å):
Ag (-4.04, -6.08, 6.15); Ag (-4.07, 2.03, 6.05); Ag (-4.06, 2.06, 10.14); Ag (-4.06, 4.07, 8.10); Ag (-2.06, -4.08, 6.09); Ag (-2.07, -4.05, 10.13); Ag (-2.02, -2.06, -0.03); Ag (-2.04, -2.01, 4.05); Ag (-2.03, -2.01, 8.09); Ag (-2.04, -2.03, 12.18); Ag (-2.03, 0.01, 2.04); Ag (-2.00, -0.01, 6.09); Ag (-1.99, -0.00, 10.16); Ag (-2.03, -0.03, 14.20); Ag (0.00, -2.05, 2.05); Ag (0.00, -2.03, 6.10); Ag (-0.03, -2.05, 10.13); Ag (-0.02, -2.04, 14.21); Ag (-0.01, 0.01, 0.03); Ag (0.01, -0.02, 4.04); Ag (0.01, -0.00, 8.12); Ag (-0.01, 0.00, 12.17); Ag (2.05, -2.05, 12.16); Ag (2.05, 0.01, 6.09); Ag (2.03, -0.02, 10.16); Ag (4.11, -2.03, 6.09); Ag (6.08, -2.02, 8.12); Ag (6.06, 0.00, 6.07)

Relaxed (Å):
Ag -3.44 -4.54 6.84
Ag -3.32 2.41 5.42
Ag -1.65 2.69 7.68
Ag -4.18 1.84 8.15
Ag -0.91 -3.60 6.65
Ag -1.75 -4.41 9.12
Ag -1.66 -1.99 2.70
Ag -2.98 -2.25 5.20
Ag -2.94 -2.11 8.02
Ag -1.50 -2.02 10.35
Ag -2.41 0.29 3.91
Ag -2.59 0.19 6.69
Ag -1.96 0.55 9.41
Ag -1.22 0.02 12.11
Ag -0.41 -1.40 5.03
Ag -0.32 -1.10 7.75
Ag 0.80 -3.24 9.23
Ag 0.48 -2.39 12.11
Ag 0.36 0.29 3.14
Ag -0.47 1.60 5.43
Ag 0.71 1.40 8.02
Ag 0.72 -0.26 10.30
Ag 2.81 -2.14 10.71
Ag 1.83 0.04 5.66
Ag 2.50 -0.76 8.30
Ag 1.64 -2.71 6.46
Ag 3.54 -3.36 8.34
Ag 4.09 -1.52 6.25